Tautomeric equilibria, computed (isolated molecules, 298.15 K, from a machine-learned potential, ±4 kJ/mol)

| tautomer A | tautomer B | ΔH (A to B) (kJ/mol) | ΔG (A to B) (kJ/mol) |
| --- | --- | --- | --- |
| C#CC(Oc1cnns1)(C(=O)N[Si](C)(C)C)c1nnon1 | C#CC(Oc1cnns1)(C(O)=N[Si](C)(C)C)c1nnon1 | 81.4 | 80.5 |